**Conformers, calculated (gas phase, atoms numbered as in the SMILES, hydrogens last, ±0.004 eV)**

CCC(=O)[C@H](O)C1CCC1:

| conformer | shape | ΔE (eV) |
| --- | --- | --- |
| 1 | C1-C2-C3-O4 -14°; C2-C3-C5-O6 -180°; C3-C5-O6-H17 1°; C3-C5-C7-C8 168°; hydrogen bond O6-H···O4 1.97 Å | 0.000 |
| 2 | C1-C2-C3-O4 -2°; C2-C3-C5-O6 -172°; C3-C5-O6-H17 -6°; C3-C5-C7-C8 -78°; hydrogen bond O6-H···O4 1.98 Å | 0.047 |
| 3 | C1-C2-C3-O4 -129°; C2-C3-C5-O6 -180°; C3-C5-O6-H17 -1°; C3-C5-C7-C8 168°; hydrogen bond O6-H···O4 1.96 Å | 0.048 |
| 4 | C1-C2-C3-O4 -78°; C2-C3-C5-O6 -169°; C3-C5-O6-H17 -6°; C3-C5-C7-C8 168°; hydrogen bond O6-H···O4 1.98 Å | 0.052 |
| 5 | C1-C2-C3-O4 -83°; C2-C3-C5-O6 -166°; C3-C5-O6-H17 -9°; C3-C5-C7-C8 -78°; hydrogen bond O6-H···O4 1.99 Å | 0.089 |

CCC(=O)[C@H](O)C=O:

| conformer | shape | ΔE (eV) |
| --- | --- | --- |
| 1 | C1-C2-C3-O4 0°; C2-C3-C5-O6 8°; C3-C5-O6-H15 -125°; C3-C5-C7-O8 127°; hydrogen bond O6-H···O8 2.03 Å | 0.000 |
| 2 | C1-C2-C3-O4 7°; C2-C3-C5-O6 -171°; C3-C5-O6-H15 -6°; C3-C5-C7-O8 -71°; hydrogen bond O6-H···O4 1.97 Å | 0.003 |
| 3 | C1-C2-C3-O4 -90°; C2-C3-C5-O6 -171°; C3-C5-O6-H15 -5°; C3-C5-C7-O8 -74°; hydrogen bond O6-H···O4 1.97 Å | 0.041 |
| 4 | C1-C2-C3-O4 102°; C2-C3-C5-O6 3°; C3-C5-O6-H15 -125°; C3-C5-C7-O8 128°; hydrogen bond O6-H···O8 2.02 Å | 0.045 |

CCC(=O)[C@H](O)CC(=O)O:

| conformer | shape | ΔE (eV) |
| --- | --- | --- |
| 1 | C1-C2-C3-O4 5°; C2-C3-C5-O6 -18°; C3-C5-O6-H17 -68°; C3-C5-C7-C8 65°; C5-C7-C8-O9 9°; hydrogen bond O6-H···O9 2.09 Å | 0.000 |
| 2 | C1-C2-C3-O4 -2°; C2-C3-C5-O6 175°; C3-C5-O6-H17 7°; C3-C5-C7-C8 57°; C5-C7-C8-O9 -42°; hydrogen bond O6-H···O4 1.96 Å | 0.010 |

CCC(=O)[C@H](O)CC(C)=O:

| conformer | shape | ΔE (eV) |
| --- | --- | --- |
| 1 | C1-C2-C3-O4 8°; C2-C3-C5-O6 -21°; C3-C5-O6-H17 -69°; C3-C5-C7-C8 62°; C5-C7-C8-C9 -165°; hydrogen bond O6-H···O10 2.06 Å | 0.000 |
| 2 | C1-C2-C3-O4 -13°; C2-C3-C5-O6 177°; C3-C5-O6-H17 6°; C3-C5-C7-C8 62°; C5-C7-C8-C9 110°; hydrogen bond O6-H···O4 1.95 Å | 0.020 |
| 3 | C1-C2-C3-O4 2°; C2-C3-C5-O6 -18°; C3-C5-O6-H17 175°; C3-C5-C7-C8 -175°; C5-C7-C8-C9 171°; hydrogen bond O6-H···O10 2.07 Å | 0.025 |
| 4 | C1-C2-C3-O4 122°; C2-C3-C5-O6 -34°; C3-C5-O6-H17 -71°; C3-C5-C7-C8 60°; C5-C7-C8-C9 -154°; hydrogen bond O6-H···O10 2.01 Å | 0.038 |
| 5 | C1-C2-C3-O4 -77°; C2-C3-C5-O6 -35°; C3-C5-O6-H17 -73°; C3-C5-C7-C8 60°; C5-C7-C8-C9 -152°; hydrogen bond O6-H···O10 1.99 Å | 0.041 |

CCC(=O)[C@H](O)OC:

| conformer | shape | ΔE (eV) |
| --- | --- | --- |
| 1 | C1-C2-C3-O4 0°; C2-C3-C5-O6 -175°; C3-C5-O6-H15 -16°; C3-C5-O7-C8 -177°; hydrogen bond O6-H···O4 2.02 Å | 0.000 |
| 2 | C1-C2-C3-O4 69°; C2-C3-C5-O6 -178°; C3-C5-O6-H15 -16°; C3-C5-O7-C8 -174°; hydrogen bond O6-H···O4 2.03 Å | 0.045 |
| 3 | C1-C2-C3-O4 70°; C2-C3-C5-O6 -175°; C3-C5-O6-H15 -11°; C3-C5-O7-C8 71°; hydrogen bond O6-H···O4 2.01 Å | 0.099 |
| 4 | C1-C2-C3-O4 -97°; C2-C3-C5-O6 -175°; C3-C5-O6-H15 -8°; C3-C5-O7-C8 64°; hydrogen bond O6-H···O4 1.99 Å | 0.101 |

CCC(=O)[C@H](O)S(C)(=O)=O:

| conformer | shape | ΔE (eV) |
| --- | --- | --- |
| 1 | C1-C2-C3-O4 1°; C2-C3-C5-O6 -175°; C3-C5-O6-H17 -10°; C3-C5-S7-C8 165°; hydrogen bond O6-H···O4 1.94 Å | 0.000 |
| 2 | C1-C2-C3-O4 -128°; C2-C3-C5-O6 -178°; C3-C5-O6-H17 -9°; C3-C5-S7-C8 166°; hydrogen bond O6-H···O4 1.94 Å | 0.032 |
| 3 | C1-C2-C3-O4 10°; C2-C3-C5-O6 -158°; C3-C5-O6-H17 -15°; C3-C5-S7-C8 73°; hydrogen bond O6-H···O4 2.00 Å | 0.054 |